Calculated isomers (isolated molecules, 298.15 K)

C9H14N2O2 (±0.6 kcal/mol)

isomer	ΔH relative to the lowest isomer listed (kcal/mol)
CC(=O)N[C@@H]1CCC=C[C@@H]1C(N)=O	0.0
CC(=O)Oc1c[nH]c(C(C)(C)C)n1	8.8
NC(=O)[C@@H]1CCN(C2CC2)C(=O)C1	19.9
CC(=O)NC[C@@H](CN)c1ccco1	25.2
COC(=O)CC(C)(C)c1cn[nH]c1	26.8
CC[C@@H](O)O/C(C)=C\c1cnc[nH]1	31.4
CC(=O)NC[C@@](O)(C#N)C1CCC1	32.7
NCc1cncc(CCO)c1CO	34.3
CN(C)COC(=N)Cc1ccco1	51.9
NC(=O)[C@@H]1[C@@H]2CCCC[C@]12/C=N\O	61.0
CC(=O)O/N=C\C=C\N1CCCC1	64.7
C#C[C@@H]1CC[C@@](NNC=O)(OC)C1	85.8

C8H12FN5O4S (±0.3 kcal/mol)

isomer	ΔH relative to the lowest isomer listed (kcal/mol)
CC(=O)[C@@H]1NC[C@H]([C@H](F)c2nnoc2S(N)(=O)=O)N1	0.0
CC(=O)[C@@H]1NC[C@H]([C@@H](F)c2nnoc2S(N)(=O)=O)N1	1.3
CC(=O)[C@@H]1NC[C@@H]([C@@H](F)c2nnoc2S(N)(=O)=O)N1	2.0
CC(=O)[C@@H]1NC[C@@H]([C@H](F)c2nnoc2S(N)(=O)=O)N1	3.7

C5H15BO2Si (±0.4 kcal/mol)

isomer	ΔH relative to the lowest isomer listed (kcal/mol)
C[Si](C)(C)CCB(O)O	0.0
CC(C)(C)C[SiH2]B(O)O	33.6

C4H11N (±0.2 kcal/mol)

isomer	ΔH relative to the lowest isomer listed (kcal/mol)
CCNCC	0.0
CCN(C)C	5.9

C20H27NOS2 (±0.3 kcal/mol)

isomer	ΔH relative to the lowest isomer listed (kcal/mol)
c1ncc(C[C@@H]2CS[C@@H]3[C@H](CO[C@@H]4CCC[C@H]34)C2)c2c1CCCS2	0.0
c1ncc(C[C@@H]2CS[C@H]3[C@@H](CO[C@H]4CCC[C@H]34)C2)c2c1CCCS2	2.9
c1ncc(C[C@@H]2CS[C@@H]3[C@@H](CO[C@H]4CCC[C@H]34)C2)c2c1CCCS2	3.7
c1ncc(C[C@@H]2CS[C@H]3[C@@H](CO[C@@H]4CCC[C@H]34)C2)c2c1CCCS2	7.3

C7H11NO (±0.19 kcal/mol)

isomer	ΔH relative to the lowest isomer listed (kcal/mol)
N#C[C@@H]1CC[C@@H]1CCO	0.0
N#C[C@@H]1CC[C@H]1CCO	0.1

C13H17ClNO5P (±0.3 kcal/mol)

isomer	ΔH relative to the lowest isomer listed (kcal/mol)
C[C@@H](O)Oc1cc(C(=O)[C@@H](C)Cl)cnc1[P@@](C)CC(=O)O	0.0
C[C@@H](O)Oc1cc(C(=O)[C@@H](C)Cl)cnc1[P@](C)CC(=O)O	3.1
C[C@H](Cl)C(=O)c1cnc([P@@](C)CC(=O)O)c(O[C@@H](C)O)c1	3.9
C[C@H](Cl)C(=O)c1cnc([P@](C)CC(=O)O)c(O[C@@H](C)O)c1	4.7

C7H13NO3 (±0.2 kcal/mol)

isomer	ΔH relative to the lowest isomer listed (kcal/mol)
CC(=O)O[C@@H]1CCC[C@@H](N)O1	0.0
CC(=O)O[C@@H]1CCC[C@H](N)O1	0.6